Deprotonation enthalpies (calculated, gas phase, 298.15 K, from a machine-learned potential, ±0.5 kcal/mol)

O=CC=CC(O)S:

| ion formed | atom | deprotonation enthalpy (kcal/mol) |
| --- | --- | --- |
| O=CC=CC(O)[S-] | S | 331.8 |

NC1CN(CO)CCO1:

| ion formed | atom | deprotonation enthalpy (kcal/mol) |
| --- | --- | --- |
| NC1CN(C[O-])CCO1 | O | 366.6 |
| [NH-]C1CN(CO)CCO1 | N | 382.9 |